Bond dissociation enthalpy by substituent, calculated (gas phase, 298.15 K, machine-learned potential, ±0.02 eV)

{"substituent": "carbamoyl", "molecule": "NC(=O)N1CCOC(C=O)C1", "product": "NC(=O)N1[CH]COC(C=O)C1 + [H]", "bond_dissociation_enthalpy_ev": 4.058}
{"substituent": "ethynyl", "molecule": "C#CN1CCOC(C=O)C1", "product": "C#CN1[CH]COC(C=O)C1 + [H]", "bond_dissociation_enthalpy_ev": 4.100}
{"substituent": "carboxy", "molecule": "O=CC1CN(C(=O)O)CCO1", "product": "O=CC1CN(C(=O)O)[CH]CO1 + [H]", "bond_dissociation_enthalpy_ev": 4.119}
{"substituent": "methoxy", "molecule": "CON1CCOC(C=O)C1", "product": "CON1[CH]COC(C=O)C1 + [H]", "bond_dissociation_enthalpy_ev": 4.173}
{"substituent": "cyclopropyl", "molecule": "O=CC1CN(C2CC2)CCO1", "product": "O=CC1CN(C2CC2)[CH]CO1 + [H]", "bond_dissociation_enthalpy_ev": 4.173}

{"substituent": "nitro", "molecule": "NC(=O)CC(=O)NC[N+](=O)[O-]", "product": "NC(=O)C[C]=O + [NH]C[N+](=O)[O-]", "bond_dissociation_enthalpy_ev": 4.304}
{"substituent": "H", "molecule": "CNC(=O)CC(N)=O", "product": "C[NH] + NC(=O)C[C]=O", "bond_dissociation_enthalpy_ev": 4.323}
{"substituent": "methyl", "molecule": "CCNC(=O)CC(N)=O", "product": "CC[NH] + NC(=O)C[C]=O", "bond_dissociation_enthalpy_ev": 4.327}
{"substituent": "ethyl", "molecule": "CCCNC(=O)CC(N)=O", "product": "CCC[NH] + NC(=O)C[C]=O", "bond_dissociation_enthalpy_ev": 4.331}
{"substituent": "dimethylamino", "molecule": "CN(C)CNC(=O)CC(N)=O", "product": "CN(C)C[NH] + NC(=O)C[C]=O", "bond_dissociation_enthalpy_ev": 4.340}